Heats of reaction, computed (isolated molecules, 298.15 K, from a machine-learned potential, ±0.6 kcal/mol)

| reaction | type | heat of reaction (kcal/mol) |
| --- | --- | --- |
| COCOCS(C)=O + chlorine (ClCl) ⇌ COCOC(Cl)S(C)=O + hydrogen chloride (Cl) | chlorination of a saturated carbon | -30.0 |
| COCOCS(C)=O + chlorine (ClCl) ⇌ COCOCS(=O)CCl + hydrogen chloride (Cl) | chlorination of a saturated carbon | -24.7 |
| COCS(C)(=O)=O + chlorine (ClCl) ⇌ COC(Cl)S(C)(=O)=O + hydrogen chloride (Cl) | chlorination of a saturated carbon | -26.9 |
| COCS(C)(=O)=O + chlorine (ClCl) ⇌ CS(=O)(=O)COCCl + hydrogen chloride (Cl) | chlorination of a saturated carbon | -31.1 |
| COCS(C)=O + chlorine (ClCl) ⇌ COCS(=O)CCl + hydrogen chloride (Cl) | chlorination of a saturated carbon | -25.4 |
| COCS(C)=O + chlorine (ClCl) ⇌ CS(=O)COCCl + hydrogen chloride (Cl) | chlorination of a saturated carbon | -31.9 |
| COC[N+](=O)[O-] + chlorine (ClCl) ⇌ COC(Cl)[N+](=O)[O-] + hydrogen chloride (Cl) | chlorination of a saturated carbon | -27.8 |
| COC[N+](=O)[O-] + 3 hydrogen ([H][H]) ⇌ COCN + 2 water (O) | reduction of the nitro group with hydrogen | -110.2 |
| COC[N+](=O)[O-] + chlorine (ClCl) ⇌ O=[N+]([O-])COCCl + hydrogen chloride (Cl) | chlorination of a saturated carbon | -32.5 |
| CP(C)COCC=O + hydrogen cyanide (C#N) ⇌ CP(C)COCC(O)C#N | addition of hydrogen cyanide to the carbonyl group | -16.0 |
| CP(C)COCC=O + water (O) ⇌ CP(C)COCC(O)O | hydration of the carbonyl group | -9.5 |
| CP(C)COCC=O + methane (C) ⇌ acetaldehyde (CC=O) + COCP(C)C | exchange of groups with methane | 2.3 |
| CP(C)COCC=O + chlorine (ClCl) ⇌ CP(C)COC(Cl)C=O + hydrogen chloride (Cl) | chlorination of a saturated carbon | -30.8 |
| CP(C)COCC=O + hydrogen ([H][H]) ⇌ CP(C)COCCO | hydrogenation of the C=O bond | -20.6 |
| CP(C)COCC=O + methanol (CO) ⇌ COC(O)COCP(C)C | addition of methanol to the carbonyl group | -13.2 |
| CP(C)COCC=O + hydrogen peroxide (OO) ⇌ CP(C)COCC(=O)O + water (O) | oxidation of the C(=O)-H group with hydrogen peroxide | -88.5 |
| CP(C)COCC=O + methane (C) ⇌ formaldehyde (C=O) + CCOCP(C)C | exchange of groups with methane | 7.4 |
| CP(C)COCCC#N + methane (C) ⇌ acetonitrile (CC#N) + CCOCP(C)C | exchange of groups with methane | 0.9 |
| CP(C)COCCC#N + chlorine (ClCl) ⇌ CP(C)COC(Cl)CC#N + hydrogen chloride (Cl) | chlorination of a saturated carbon | -33.4 |
| CP(C)COCCC#N + water (O) ⇌ CP(C)COCCC(N)=O | addition of water to the C≡N bond | -19.1 |
| CP(C)COCCC#N + chlorine (ClCl) ⇌ CP(C)COCC(Cl)C#N + hydrogen chloride (Cl) | chlorination of a saturated carbon | -23.3 |
| CP(C)COCCC#N + methane (C) ⇌ CCC#N + COCP(C)C | exchange of groups with methane | 4.8 |
| CP(C)COCCCl + methane (C) ⇌ CCOCP(C)C + chloromethane (CCl) | exchange of groups with methane | 3.1 |
| CP(C)COCCCl + chlorine (ClCl) ⇌ CP(C)COCC(Cl)Cl + hydrogen chloride (Cl) | chlorination of a saturated carbon | -26.8 |
| CP(C)COCCCl + methane (C) ⇌ chloroethane (CCCl) + COCP(C)C | exchange of groups with methane | 4.4 |
| CP(C)COCCCl + chlorine (ClCl) ⇌ CP(CCl)COCCCl + hydrogen chloride (Cl) | chlorination of a saturated carbon | -26.4 |
| CP(C)COCCCl + water (O) ⇌ CP(C)COCCO + hydrogen chloride (Cl) | exchange of chlorine for hydroxyl | 4.2 |
| CP(C)COCCCl ⇌ C=COCP(C)C + hydrogen chloride (Cl) | loss of hydrogen chloride | 10.0 |
| CS(=O)(=O)COCBr + chlorine (ClCl) ⇌ O=S(=O)(CCl)COCBr + hydrogen chloride (Cl) | chlorination of a saturated carbon | -22.5 |
| CS(=O)(=O)COCBr + ammonia (N) ⇌ CS(=O)(=O)COCN + hydrogen bromide (Br) | exchange of bromine for amino | -0.4 |
| CS(=O)(=O)COCBr + hydrogen chloride (Cl) ⇌ CS(=O)(=O)COCCl + hydrogen bromide (Br) | exchange of bromine for chlorine | 1.5 |
| CS(=O)(=O)COCBr + chlorine (ClCl) ⇌ CS(=O)(=O)C(Cl)OCBr + hydrogen chloride (Cl) | chlorination of a saturated carbon | -25.7 |